Computed geometry and vibrations (gas phase, Å, at the energy minimum):

C#C[C@@H]1CCC[C@](Cl)(Cc2cncnn2)C1, C12H14ClN3

30
C12H14ClN3
C 0.061 -0.231 -1.650
C 0.059 0.297 -0.211
C 1.582 1.282 1.584
C 1.454 0.808 0.134
H 0.795 -1.036 -1.699
C -0.411 -0.747 0.795
H 0.920 2.142 1.724
H -1.439 -1.034 0.577
H 1.733 1.608 -0.552
C 1.146 0.173 2.548
H 2.152 -0.020 -0.023
C -3.514 -1.815 -2.871
H 1.224 0.531 3.574
N -2.619 -2.614 -2.305
H -4.443 -2.285 -3.162
N -1.457 -2.081 -1.925
H -2.061 1.064 -2.915
N -3.381 -0.507 -3.124
H -0.968 0.548 2.417
H -0.566 -1.087 2.907
C -2.229 0.009 -2.736
H 0.387 0.573 -2.311
C 2.953 1.712 1.852
H 0.205 -1.637 0.637
C 4.096 2.034 2.065
C -0.276 -0.276 2.238
Cl -1.086 1.710 -0.152
H 1.837 -0.668 2.446
H 5.097 2.328 2.257
C -1.251 -0.781 -2.118

Frequencies (harmonic, cm-1): 29, 58, 70, 95, 116, 143, 195, 212, 234, 246, 292, 340, 362, 383, 394, 416, 430, 480, 504, 524, 588, 612, 641, 649, 652, 690, 786, 792, 840, 854, 870, 900, 934, 948, 955, 969, 1003, 1022, 1044, 1075, 1085, 1107, 1120, 1128, 1129, 1152, 1187, 1220, 1235, 1263, 1285, 1298, 1304, 1322, 1339, 1370, 1372, 1389, 1395, 1406, 1414, 1448, 1468, 1472, 1483, 1495, 1503, 1559, 1613, 2172, 3026, 3030, 3032, 3047, 3048, 3051, 3092, 3094, 3098, 3104, 3108, 3184, 3210, 3463
Zero-point energy: 638.0 kJ/mol
Entropy at 298.15 K (vibrations below 60 cm^-1 counted as 60): 502.0 J/(mol K)
Rotational constants (GHz): 1.223, 0.249, 0.241

C#C[C@@H]1CCC[C@@H](F)[C@@H](CCO)CC1, C12H19FO

33
C12H19FO
H -0.036 -1.837 0.682
H 3.311 -0.034 0.348
C -0.228 1.355 -0.776
H 2.685 0.709 4.740
H 2.484 -0.597 -1.716
H -0.237 0.939 1.891
H -2.033 1.244 0.231
C 2.107 -0.265 2.775
C 2.411 0.259 3.818
H 1.981 1.057 0.565
H -1.137 -1.285 -1.207
F -0.961 2.235 -1.616
H 1.116 -1.326 -0.937
C -1.237 0.524 0.011
O -2.319 0.251 -3.013
H 0.224 0.217 -2.515
H -0.026 -1.670 2.412
H -3.612 0.473 -1.407
H 2.205 -1.833 1.419
C 0.195 -1.138 1.486
H -1.948 1.115 -2.816
C -0.718 0.089 1.399
C 1.665 -0.388 -1.029
C -1.887 -0.637 -0.750
H 0.279 2.019 -0.076
H 1.396 1.456 -2.107
C 1.710 -0.861 1.496
C 0.772 0.665 -1.686
H -1.610 -0.126 1.989
H -2.420 -1.249 -0.015
C -2.897 -0.247 -1.821
H -3.458 -1.133 -2.116
C 2.223 0.018 0.343

Frequencies (harmonic, cm-1): 52, 72, 92, 124, 148, 170, 194, 224, 238, 253, 284, 297, 326, 352, 382, 433, 463, 496, 526, 543, 549, 594, 604, 645, 650, 703, 796, 816, 837, 884, 897, 914, 946, 971, 987, 1014, 1032, 1040, 1078, 1088, 1108, 1118, 1127, 1156, 1170, 1195, 1214, 1225, 1253, 1277, 1284, 1300, 1314, 1322, 1345, 1355, 1360, 1370, 1384, 1399, 1405, 1406, 1409, 1423, 1441, 1443, 1476, 1491, 1494, 1507, 1511, 1515, 1524, 2166, 3003, 3009, 3022, 3025, 3031, 3044, 3055, 3058, 3060, 3072, 3076, 3080, 3089, 3094, 3100, 3102, 3107, 3462, 3810
Zero-point energy: 768.6 kJ/mol
Entropy at 298.15 K (vibrations below 60 cm^-1 counted as 60): 487.4 J/(mol K)
Rotational constants (GHz): 1.274, 0.404, 0.373

C#C[C@@H]1CCC[C@@H](F)[C@H](CCO)CC1, C12H19FO

33
C12H19FO
H -0.393 -2.166 2.108
H -2.385 -0.570 2.604
H 1.986 -0.900 0.916
H 1.383 1.804 -0.394
C -0.651 1.729 -1.180
H -1.281 1.137 3.567
H -0.939 2.701 -1.584
H -0.941 0.906 -3.129
C 1.409 -0.744 -1.148
O -1.279 0.342 4.104
H 0.598 -1.007 2.968
H 0.877 -2.127 0.376
C -0.302 -1.105 2.354
C 0.115 1.125 1.193
H -0.677 -1.071 -1.630
C 0.362 1.957 -0.049
H 0.871 -2.242 -5.352
C 1.084 -1.057 0.317
H -1.000 -0.499 0.421
C 0.675 -1.771 -4.422
C -1.501 -0.745 3.226
H 0.309 2.994 0.284
C -0.094 -0.367 1.021
H 0.900 1.307 1.932
H -1.718 -1.595 3.872
H -1.568 1.303 -0.769
C 0.443 -1.244 -3.362
F -1.072 1.659 1.756
H 2.038 0.141 -1.242
H 0.715 1.363 -2.803
H 2.014 -1.571 -1.515
C 0.189 -0.578 -2.081
C -0.167 0.892 -2.361

Frequencies (harmonic, cm-1): 40, 60, 89, 110, 144, 169, 190, 206, 237, 259, 265, 296, 316, 356, 390, 416, 469, 489, 504, 516, 539, 552, 606, 643, 646, 762, 789, 818, 833, 875, 893, 925, 935, 962, 999, 1017, 1028, 1056, 1074, 1098, 1117, 1121, 1129, 1136, 1146, 1198, 1201, 1238, 1251, 1274, 1277, 1291, 1308, 1328, 1336, 1356, 1362, 1379, 1386, 1392, 1395, 1404, 1408, 1413, 1436, 1446, 1470, 1484, 1491, 1492, 1505, 1509, 1528, 2168, 3016, 3017, 3020, 3022, 3030, 3035, 3044, 3049, 3058, 3062, 3066, 3072, 3081, 3088, 3094, 3099, 3116, 3465, 3843
Zero-point energy: 767.0 kJ/mol
Entropy at 298.15 K (vibrations below 60 cm^-1 counted as 60): 493.3 J/(mol K)
Rotational constants (GHz): 1.307, 0.373, 0.323